Computed positions (nm) and forces (kJ/mol/nm, ±9), one bond to hydrogen stretched or pressed. Atoms in the order of the SMILES, hydrogens last

| molecule | bond | relaxed length (nm) | length (nm) | force on H, away from its neighbour (kJ/mol/nm) | energy above the relaxed shape (kJ/mol) |
| --- | --- | --- | --- | --- | --- |
| C[Si](C)(C)CC[C@@H](Cl)[N+](=O)[O-] | C7–H25 | 0.1084 | 0.0954 | 6375 | 36.6 |

C[Si](C)(C)CC[C@@H](Cl)[N+](=O)[O-]

| atom | x (nm) | y (nm) | z (nm) | Fx (kJ/mol/nm) | Fy (kJ/mol/nm) | Fz (kJ/mol/nm) |
| --- | --- | --- | --- | --- | --- | --- |
| C1 | 0.0294 | -0.1137 | 0.2074 | 4 | -9 | -12 |
| Si2 | -0.0204 | -0.1303 | 0.0283 | -2 | -3 | 5 |
| C3 | -0.2058 | -0.1499 | 0.0154 | -7 | -11 | 5 |
| C4 | 0.0650 | -0.2768 | -0.0494 | 0 | -6 | -3 |
| C5 | 0.0322 | 0.0250 | -0.0643 | 2 | -7 | -24 |
| C6 | -0.0360 | 0.1521 | -0.0140 | 13 | 12 | 89 |
| C7 | 0.0076 | 0.2749 | -0.0905 | 1118 | 360 | 6083 |
| Cl8 | -0.0697 | 0.4218 | -0.0304 | -11 | 13 | 14 |
| N9 | 0.1571 | 0.2926 | -0.0772 | 14 | -3 | 130 |
| O10 | 0.2206 | 0.2973 | -0.1814 | -56 | -12 | -15 |
| O11 | 0.2033 | 0.2975 | 0.0352 | 25 | 5 | -4 |
| H12 | 0.1371 | -0.0989 | 0.2169 | 3 | -2 | 3 |
| H13 | 0.0030 | -0.2035 | 0.2634 | 0 | 3 | 3 |
| H14 | -0.0201 | -0.0292 | 0.2554 | -8 | 3 | 4 |
| H15 | -0.2383 | -0.2416 | 0.0649 | 4 | 9 | -5 |
| H16 | -0.2383 | -0.1553 | -0.0886 | 6 | 0 | 0 |
| H17 | -0.2584 | -0.0670 | 0.0628 | -2 | 4 | 1 |
| H18 | 0.0374 | -0.3695 | 0.0012 | 5 | 9 | -4 |
| H19 | 0.1735 | -0.2669 | -0.0436 | -5 | 0 | -1 |
| H20 | 0.0380 | -0.2870 | -0.1546 | 4 | -3 | 6 |
| H21 | 0.0118 | 0.0112 | -0.1710 | -2 | -7 | -1 |
| H22 | 0.1408 | 0.0343 | -0.0546 | 8 | 3 | -1 |
| H23 | -0.0150 | 0.1694 | 0.0915 | -10 | -4 | -4 |
| H24 | -0.1443 | 0.1454 | -0.0255 | -10 | -1 | 3 |
| H25 | -0.0081 | 0.2691 | -0.1844 | -1091 | -357 | -6271 |